Distorted molecules, computed positions (Å) and forces (eV/Å, ±0.009). Atoms in the order of the SMILES, hydrogens last

## NC/C=C/C=C\C=C\C(=O)O

Energy above the relaxed shape: 0.238 eV

atom  x (Å)   y (Å)   z (Å)   Fx (eV/Å)  Fy (eV/Å)  Fz (eV/Å)
N1    -3.848  2.224   0.598   -0.434     -0.835     -0.460
C2    -2.853  1.482   1.403   -1.461     -1.390     -0.541
C3    -2.394  0.179   0.777   0.223      0.267      0.213
C4    -1.099  -0.063  0.449   -1.271     -0.347     -0.406
C5    -0.716  -1.312  -0.188  0.841      0.449      -0.223
C6    0.542   -1.588  -0.640  -0.705     -1.405     0.234
C7    1.709   -0.767  -0.502  -1.429     1.093      0.189
C8    2.914   -1.085  -0.944  0.166      -0.801     -0.088
C9    4.025   -0.177  -0.790  0.623      -1.602     -1.108
O10   3.974   0.907   -0.340  -0.058     2.602      1.205
O11   5.169   -0.707  -1.279  0.504      0.141      0.079
H12   -3.480  2.323   -0.356  -0.169     0.012      0.521
H13   -4.693  1.629   0.488   0.787      0.632      0.137
H14   -3.306  1.255   2.374   0.005      0.153      -0.118
H15   -2.033  2.107   1.571   1.307      0.968      0.257
H16   -3.182  -0.578  0.599   0.602      0.357      0.085
H17   -0.368  0.726   0.558   0.051      -0.023     0.218
H18   -1.504  -2.044  -0.354  0.176      0.116      0.107
H19   0.690   -2.596  -1.053  0.017      0.510      -0.017
H20   1.532   0.226   -0.088  0.403      -0.186     0.039
H21   3.106   -2.037  -1.389  0.099      -0.411     -0.220
H22   5.855   -0.032  -1.128  -0.275     -0.299     -0.105

Bond to hydrogen, length, relaxed length, force on H away from its neighbour:
N1–H12 1.027 1.012 -0.543
N1–H13 1.039 1.011 -1.016
C2–H14 1.095 1.092 -0.138
C2–H15 1.045 1.090 1.646
C3–H16 1.107 1.087 -0.686
C4–H17 1.081 1.083 0.040
C5–H18 1.088 1.084 -0.222
C6–H19 1.099 1.083 -0.459
C7–H20 1.090 1.082 -0.220
C8–H21 1.068 1.081 0.476
O11–H22 0.974 0.964 -0.417

## CC(=O)[C@H](Cl)CCF

Energy above the relaxed shape: 0.676 eV

atom  x (Å)   y (Å)   z (Å)   Fx (eV/Å)  Fy (eV/Å)  Fz (eV/Å)
C1    1.852   1.565   1.048   0.051      -0.008     0.016
C2    0.866   1.173   -0.016  -0.554     0.527      0.019
O3    0.618   1.872   -0.970  0.119      0.042      -0.043
C4    0.145   -0.162  0.164   -3.777     3.878      0.676
Cl5   1.236   -1.301  0.038   5.142      -5.384     -0.633
C6    -0.964  -0.367  -0.844  -0.567     0.490      0.013
C7    -1.750  -1.631  -0.603  0.020      0.054      0.019
F8    -2.325  -1.581  0.665   0.007      -0.013     -0.008
H9    2.642   0.820   1.123   0.037      0.018      0.020
H10   2.272   2.536   0.811   0.007      -0.016     -0.007
H11   1.350   1.603   2.016   -0.010     -0.005     -0.024
H12   -0.235  -0.241  1.182   -0.445     0.494      0.025
H13   -0.547  -0.380  -1.850  0.051      -0.013     0.013
H14   -1.632  0.492   -0.783  -0.082     -0.034     -0.083
H15   -2.557  -1.730  -1.326  0.013      -0.003     -0.005
H16   -1.117  -2.516  -0.637  -0.012     -0.026     0.000

Bond to hydrogen, length, relaxed length, force on H away from its neighbour:
C1–H9 1.088 1.088 0.016
C1–H10 1.084 1.084 -0.010
C1–H11 1.091 1.091 -0.017
C4–H12 1.089 1.089 0.143
C6–H13 1.089 1.089 0.008
C6–H14 1.090 1.090 0.019
C7–H15 1.088 1.088 -0.006
C7–H16 1.089 1.089 0.014

## C/C(=N/O)C(N)=O

Energy above the relaxed shape: 0.371 eV

atom  x (Å)   y (Å)   z (Å)   Fx (eV/Å)  Fy (eV/Å)  Fz (eV/Å)
C1    1.483   1.272   0.116   -2.952     -0.794     1.271
C2    0.138   0.459   -0.029  4.360      -1.847     1.032
N3    -0.864  1.113   -0.286  -3.018     2.514      -0.986
O4    -2.054  0.391   -0.452  0.845      -1.500     0.426
C5    0.313   -1.068  0.192   1.739      2.696      0.057
N6    -0.749  -1.817  0.090   -1.211     -0.754     -0.145
O7    1.447   -1.428  0.460   -0.263     -0.575     -0.056
H8    2.159   0.907   -0.577  1.373      -0.675     -1.289
H9    1.248   2.303   -0.060  0.009      0.455      0.024
H10   1.862   1.093   1.120   0.087      0.153      -0.089
H11   -2.689  1.040   -0.663  -0.843     1.214      -0.301
H12   -1.647  -1.451  -0.124  -0.290     0.352      -0.137
H13   -0.629  -2.786  0.171   0.165      -1.238     0.194

Bond to hydrogen, length, relaxed length, force on H away from its neighbour:
C1–H8 1.035 1.088 1.999
C1–H9 1.072 1.085 0.432
C1–H10 1.088 1.088 -0.077
O4–H11 0.932 0.960 1.488
N6–H12 0.993 1.002 0.421
N6–H13 0.980 1.004 1.261

## Fc1ccc(CO[SiH2]Br)cc1

Energy above the relaxed shape: 1.624 eV

atom  x (Å)   y (Å)   z (Å)   Fx (eV/Å)  Fy (eV/Å)  Fz (eV/Å)
F1    -3.316  1.092   -1.718  -1.508     1.030      -0.805
C2    -2.247  0.553   -1.219  3.281      -1.066     -3.708
C3    -2.252  0.079   0.008   3.205      -1.665     3.358
C4    -1.053  -0.540  0.572   -2.447     2.438      -6.182
C5    -0.002  -0.679  -0.319  2.577      -2.219     7.507
C6    1.304   -1.244  0.352   1.089      1.010      -4.352
O7    2.337   -0.176  0.582   -1.131     -1.123     -0.144
Si8   2.121   1.095   1.596   -3.414     -0.640     -1.817
Br9   1.376   0.377   3.502   -0.118     -0.230     0.808
C10   0.034   -0.269  -1.552  -0.951     1.745      -5.632
C11   -1.105  0.315   -2.108  -1.645     0.226      2.238
H12   -3.015  0.275   0.667   -1.965     0.307      1.153
H13   -1.048  -0.789  1.531   0.288      -1.183     3.807
H14   1.154   -1.768  1.238   -0.423     -0.708     1.489
H15   1.718   -1.971  -0.475  -0.161     1.383      1.861
H16   0.928   1.990   1.081   1.365      -0.658     0.469
H17   3.334   1.716   1.731   1.924      1.057      0.222
H18   0.892   -0.408  -2.216  -0.147     -0.075     0.463
H19   -1.230  0.541   -3.135  0.179      0.371      -0.734

Bond to hydrogen, length, relaxed length, force on H away from its neighbour:
C3–H12 1.027 1.079 2.258
C4–H13 0.991 1.083 3.984
C6–H14 1.040 1.091 1.686
C6–H15 1.176 1.087 -2.220
Si8–H16 1.578 1.467 -1.558
Si8–H17 1.369 1.463 2.205
C10–H18 1.094 1.082 -0.387
C11–H19 1.059 1.080 0.770